## Conformers (computed, gas phase, atoms numbered as in the SMILES, hydrogens last, ±0.1 kcal/mol)

### NC(=O)CC(=C=O)Oc1ccccc1

| conformer | shape | ΔE (kcal/mol) |
| --- | --- | --- |
| 1 | H15-N1-C2-O3 -2°; N1-C2-C4-C5 25°; C2-C4-C5-C6 109°; C4-C5-O8-C9 -78°; C5-O8-C9-C10 167° | 0.00 |
| 2 | H15-N1-C2-O3 180°; N1-C2-C4-C5 30°; C2-C4-C5-C6 108°; C4-C5-O8-C9 -81°; C5-O8-C9-C10 -12° | 0.02 |
| 3 | H15-N1-C2-O3 -12°; N1-C2-C4-C5 -96°; C2-C4-C5-C6 -113°; C4-C5-O8-C9 -94°; C5-O8-C9-C10 174° | 0.96 |

### NC(=O)CC(=C=O)c1ccc(Cl)cc1

| conformer | shape | ΔE (kcal/mol) |
| --- | --- | --- |
| 1 | H15-N1-C2-O3 8°; N1-C2-C4-C5 35°; C2-C4-C5-C6 -116°; C4-C5-C8-C9 -1° | 0.00 |
| 2 | H15-N1-C2-O3 10°; N1-C2-C4-C5 -149°; C2-C4-C5-C6 -106°; C4-C5-C8-C9 -5° | 2.37 |

### NC(=O)CC(=C=O)c1ccc(N)cc1

| conformer | shape | ΔE (kcal/mol) |
| --- | --- | --- |
| 1 | H15-N1-C2-O3 167°; N1-C2-C4-C5 31°; C2-C4-C5-C6 -115°; C4-C5-C8-C9 -178°; C10-C11-N12-H21 -28° | 0.00 |
| 2 | H15-N1-C2-O3 9°; N1-C2-C4-C5 -146°; C2-C4-C5-C6 -100°; C4-C5-C8-C9 166°; C10-C11-N12-H21 28° | 2.98 |

### NC(=O)CC(=C=O)c1ccc([N+](=O)[O-])cc1

| conformer | shape | ΔE (kcal/mol) |
| --- | --- | --- |
| 1 | H17-N1-C2-O3 -7°; N1-C2-C4-C5 -37°; C2-C4-C5-C6 117°; C4-C5-C8-C9 179°; C10-C11-N12-O13 0° | 0.00 |
| 2 | H17-N1-C2-O3 -9°; N1-C2-C4-C5 151°; C2-C4-C5-C6 107°; C4-C5-C8-C9 2°; C10-C11-N12-O13 -180° | 1.70 |

### NCC(=C=O)C(=O)O

| conformer | shape | ΔE (kcal/mol) |
| --- | --- | --- |
| 1 | H9-N1-C2-C3 -60°; N1-C2-C3-C4 -115°; C2-C3-C6-O7 0°; C3-C6-O8-H13 180° | 0.00 |
| 2 | H9-N1-C2-C3 178°; N1-C2-C3-C4 -105°; C2-C3-C6-O7 0°; C3-C6-O8-H13 179° | 1.13 |
| 3 | H9-N1-C2-C3 60°; N1-C2-C3-C4 112°; C2-C3-C6-O7 179°; C3-C6-O8-H13 -179° | 1.89 |
| 4 | H9-N1-C2-C3 -71°; N1-C2-C3-C4 131°; C2-C3-C6-O7 -166°; C3-C6-O8-H13 13°; hydrogen bond O8-H···N1 1.83 Å | 2.21 |
| 5 | H9-N1-C2-C3 61°; N1-C2-C3-C4 0°; C2-C3-C6-O7 0°; C3-C6-O8-H13 -180° | 2.46 |

13
NCC(=C=O)C(=O)O conformer 1, 0.00 kcal/mol
N 0.6272 1.1422 -1.6041
C -0.1391 -0.0532 -1.3144
C -0.0491 -0.5521 0.1207
C 0.5100 -1.7164 0.4138
O 1.0044 -2.7383 0.6236
C -0.5672 0.2785 1.1955
O -1.0768 1.3598 1.0238
O -0.4185 -0.2766 2.4193
H 0.3081 1.8964 -1.0099
H 1.6076 0.9947 -1.4052
H -1.1860 0.1616 -1.5221
H 0.1700 -0.8492 -1.9897
H -0.7905 0.3526 3.0488

13
NCC(=C=O)C(=O)O conformer 2, 1.13 kcal/mol
N -1.1005 -0.1074 -1.6129
C -0.4563 -0.9725 -0.6306
C 0.5437 -0.1909 0.1823
C 1.8483 -0.3190 -0.0144
O 2.9781 -0.4616 -0.1943
C 0.0691 0.7949 1.1381
O -1.0985 1.0368 1.3313
O 1.0683 1.4249 1.7953
H -1.7449 -0.6491 -2.1741
H -1.6529 0.5859 -1.1230
H -1.1552 -1.4282 0.0771
H 0.0546 -1.7769 -1.1573
H 0.6461 2.0632 2.3824

13
NCC(=C=O)C(=O)O conformer 3, 1.89 kcal/mol
N -1.1969 1.5375 0.1273
C -0.2575 0.7543 0.9079
C 0.6706 -0.1557 0.1154
C 1.9719 0.0972 0.0554
O 3.0952 0.3536 0.0348
C 0.2225 -1.3267 -0.6270
O 0.9152 -2.0654 -1.2843
O -1.1137 -1.5061 -0.4957
H -1.7973 0.9212 -0.4036
H -0.7081 2.1241 -0.5355
H 0.3452 1.4313 1.5115
H -0.8274 0.1350 1.5977
H -1.3198 -2.3003 -1.0040

13
NCC(=C=O)C(=O)O conformer 4, 2.21 kcal/mol
N 1.5554 -0.4855 -0.3406
C 0.1911 -1.0001 -0.1737
C -0.7675 0.1571 -0.0509
C -1.8787 0.1978 -0.7737
O -2.8360 0.2206 -1.4154
C -0.5953 1.2787 0.9050
O -1.4716 2.0623 1.1647
O 0.6200 1.3520 1.4595
H 1.6692 -0.0674 -1.2551
H 2.2340 -1.2294 -0.2525
H -0.1300 -1.6616 -0.9810
H 0.1824 -1.5819 0.7487
H 1.2270 0.7573 0.9650

### NCC(=C=O)CCO

| conformer | shape | ΔE (kcal/mol) |
| --- | --- | --- |
| 1 | H9-N1-C2-C3 66°; N1-C2-C3-C4 -106°; C2-C3-C6-C7 -69°; C3-C6-C7-O8 69°; C6-C7-O8-H17 -65°; hydrogen bond O8-H···N1 1.89 Å | 0.00 |
| 2 | H9-N1-C2-C3 -60°; N1-C2-C3-C4 127°; C2-C3-C6-C7 -40°; C3-C6-C7-O8 79°; C6-C7-O8-H17 -30°; hydrogen bond O8-H···N1 1.94 Å | 2.52 |
| 3 | H9-N1-C2-C3 -68°; N1-C2-C3-C4 119°; C2-C3-C6-C7 -68°; C3-C6-C7-O8 -62°; C6-C7-O8-H17 50° | 3.55 |
| 4 | H9-N1-C2-C3 -56°; N1-C2-C3-C4 -100°; C2-C3-C6-C7 -74°; C3-C6-C7-O8 70°; C6-C7-O8-H17 174°; hydrogen bond N1-H···O8 2.14 Å | 4.24 |
| 5 | H9-N1-C2-C3 69°; N1-C2-C3-C4 -125°; C2-C3-C6-C7 49°; C3-C6-C7-O8 54°; C6-C7-O8-H17 55° | 4.75 |

17
NCC(=C=O)CCO conformer 1, 0.00 kcal/mol
N 0.4783 1.6936 0.7259
C 0.2860 1.3048 -0.6798
C 0.4328 -0.1821 -0.8642
C 1.5323 -0.6265 -1.4346
O 2.4999 -1.0198 -1.9514
C -0.6413 -1.1715 -0.4630
C -0.8656 -1.3061 1.0399
O -1.4485 -0.1627 1.6184
H 1.4362 1.5185 1.0015
H 0.3094 2.6852 0.8418
H -0.7307 1.5868 -0.9567
H 0.9671 1.8281 -1.3557
H -0.3892 -2.1556 -0.8639
H -1.5845 -0.8669 -0.9237
H 0.0830 -1.5596 1.5266
H -1.5587 -2.1289 1.2147
H -0.8064 0.5626 1.5242

17
NCC(=C=O)CCO conformer 2, 2.52 kcal/mol
N -1.3177 0.0672 -1.3730
C -0.2249 0.9573 -0.9663
C 0.9064 0.1485 -0.3896
C 2.1126 0.3252 -0.8824
O 3.1853 0.4849 -1.3101
C 0.6951 -0.8485 0.7361
C -0.2728 -0.3511 1.8049
O -1.6287 -0.4845 1.4317
H -0.9952 -0.5826 -2.0782
H -2.0789 0.5994 -1.7740
H 0.1515 1.5865 -1.7774
H -0.6272 1.6226 -0.1992
H 1.6568 -1.0677 1.2014
H 0.3050 -1.7917 0.3465
H -0.0379 0.6902 2.0546
H -0.1362 -0.9437 2.7094
H -1.6932 -0.4120 0.4656

17
NCC(=C=O)CCO conformer 3, 3.55 kcal/mol
N 0.1244 1.7292 -1.4785
C 0.3397 0.2864 -1.3874
C -0.5857 -0.3060 -0.3546
C -1.4635 -1.2128 -0.7277
O -2.2420 -2.0140 -1.0583
C -0.5402 0.1626 1.0821
C 0.7545 -0.2524 1.7651
O 0.9054 -1.6588 1.8141
H -0.7891 1.9183 -1.8699
H 0.8077 2.1487 -2.0945
H 1.3752 0.1334 -1.0767
H 0.2113 -0.2449 -2.3360
H -0.6226 1.2503 1.0958
H -1.3813 -0.2504 1.6387
H 0.7517 0.0901 2.7980
H 1.6087 0.2126 1.2628
H 0.7459 -1.9924 0.9269

17
NCC(=C=O)CCO conformer 4, 4.24 kcal/mol
N 0.8222 -1.4433 -1.3889
C 1.2287 -0.0718 -1.1224
C 0.1751 0.8692 -0.5529
C -0.4170 1.7027 -1.3783
O -0.9275 2.4393 -2.1262
C -0.1698 0.9223 0.9178
C -0.9803 -0.2453 1.4492
O -0.1537 -1.4056 1.4670
H 0.4501 -1.8436 -0.5370
H 0.0778 -1.4531 -2.0737
H 2.0543 -0.1012 -0.4098
H 1.6252 0.3503 -2.0455
H 0.7562 0.9815 1.4955
H -0.7330 1.8331 1.1273
H -1.3153 -0.0120 2.4631
H -1.8589 -0.4070 0.8191
H -0.6341 -2.1154 1.8957